Tautomers (calculated, gas phase, 298.15 K, ±0.016 eV)

tautomer A: tautomer B; ΔH (A to B) (eV); ΔG (A to B) (eV)
- O=C(O)c1nnc[nH]1: O=C(O)c1ncn[nH]1; -0.196; -0.194
- O=C(O)c1nnc[nH]1: O=C(O)c1nc[nH]n1; -0.063; -0.062
- O=C(O)c1nnc[nH]1: O=C(O)C1N=CN=N1; 1.269; 1.244
- O=C(O)c1nnc[nH]1: OC(O)=C1N=CN=N1; 1.005; 1.011
- O=C(O)n1cnc(O)n1: O=C(O)n1cnc(=O)[nH]1; 0.403; 0.373